## Computed interaction energies (gas phase, molecules kept rigid in the shapes that they have in contact, zero with the same shapes far apart, from a machine-learned potential, ±0.4 kJ/mol)

### OC/C=C/[SiH3] and methanol, CO, H···O

| distance (Å) | interaction energy (kJ/mol) |
| --- | --- |
| 1.49 | -8 |
| 1.69 | -26 |
| 1.89 | -29 |
| 2.09 | -27 |
| 2.29 | -24 |
| 2.59 | -18 |
| 2.89 | -13 |
| 3.39 | -8 |
| 3.89 | -5 |
| 4.89 | -2 |
| 5.89 | -1 |
| 7.89 | 0 |

### O=C(C[SiH3])CCl and toluene, Cc1ccccc1, Si···C

| distance (Å) | interaction energy (kJ/mol) |
| --- | --- |
| 3.44 | -15 |
| 3.64 | -25 |
| 3.84 | -28 |
| 4.04 | -27 |
| 4.24 | -24 |
| 4.54 | -19 |
| 4.84 | -14 |
| 5.34 | -9 |
| 5.84 | -6 |
| 6.84 | -2 |
| 7.84 | -1 |
| 9.84 | 0 |

### COC[C@@H]1CN1 and methanethiol, CS, H···S

| distance (Å) | interaction energy (kJ/mol) |
| --- | --- |
| 2.35 | -11 |
| 2.55 | -19 |
| 2.75 | -21 |
| 2.95 | -20 |
| 3.15 | -18 |
| 3.45 | -14 |
| 3.75 | -11 |
| 4.25 | -7 |
| 4.75 | -4 |
| 5.75 | -2 |
| 6.75 | -1 |
| 8.75 | 0 |

### O=C=CCBr and furan, c1ccoc1, Br···C

| distance (Å) | interaction energy (kJ/mol) |
| --- | --- |
| 3.35 | -8 |
| 3.55 | -16 |
| 3.75 | -18 |
| 3.95 | -17 |
| 4.15 | -15 |
| 4.45 | -12 |
| 4.75 | -9 |
| 5.25 | -5 |
| 5.75 | -3 |
| 6.75 | -2 |
| 7.75 | -1 |
| 9.75 | 0 |